Proton affinities, calculated (isolated molecules, 298.15 K, ±0.02 eV)

CC(C)(C)C1CCOCC1:

ion formed,atom,proton affinity (eV)
CC(C)(C)C1CC[OH+]CC1,O,8.661

CC(=O)NC1CN1C#N:

ion formed,atom,proton affinity (eV)
CC(=[OH+])NC1CN1C#N,O,8.931

CCc1ccc(OC)s1:

ion formed,atom,proton affinity (eV)
CCc1ccc([OH+]C)s1,O,8.002